Calculated electron affinities of radicals (gas phase, 298.15 K, from a machine-learned potential, ±3 kJ/mol)

radical: anion; electron affinity (kJ/mol)
O=C([CH]c1ccccc1)Nc1cccc(CO)c1: O=C([CH-]c1ccccc1)Nc1cccc(CO)c1; 215.2
[O]Cc1cccc(NC(=O)Cc2ccccc2)c1: O=C(Cc1ccccc1)Nc1cccc(C[O-])c1; 221.4
O=C(C[N+](=O)[O-])Nc1cccc([S])c1: O=C(C[N+](=O)[O-])Nc1cccc([S-])c1; 273.0
[O]c1cccc(NC(=O)C[N+](=O)[O-])c1: O=C(C[N+](=O)[O-])Nc1cccc([O-])c1; 278.0
O=C(Cc1ccccc1)[N]c1cccc(CO)c1: O=C(Cc1ccccc1)[N-]c1cccc(CO)c1; 287.9
O=C(C[N+](=O)[O-])[N]c1cccc(C2CC2)c1: O=C(C[N+](=O)[O-])[N-]c1cccc(C2CC2)c1; 316.8
O=C(C[N+](=O)[O-])[N]c1cccc(O)c1: O=C(C[N+](=O)[O-])[N-]c1cccc(O)c1; 333.1
O=C(C[N+](=O)[O-])[N]c1cccc(S)c1: O=C(C[N+](=O)[O-])[N-]c1cccc(S)c1; 334.5
O=C(C[N+](=O)[O-])[N]c1cccc(Cl)c1: O=C(C[N+](=O)[O-])[N-]c1cccc(Cl)c1; 341.6
O=C(C[N+](=O)[O-])[N]c1cccc([N+](=O)[O-])c1: O=C(C[N+](=O)[O-])[N-]c1cccc([N+](=O)[O-])c1; 367.0